Bonds broken and formed (calculated, isolated molecules, 298.15 K, bond dissociation enthalpies in kcal/mol, ±0.5 kcal/mol)

C#CCNCC1CC1 + OO (hydrogen peroxide) -> ONCC1CC1 + C#CCO (hydroxymethylacetylene)
Broken: N-C in C#CCNCC1CC1 71.2, O-O in OO (hydrogen peroxide) 50.1
Formed: N-O in ONCC1CC1 63.0, C-O in C#CCO (hydroxymethylacetylene) 80.6
ΔH = 121.3 - 143.6 = -22.3 kcal/mol

CC(C)CC(=S)c1ccc(N)cc1 + O (water) -> CC(C)CC(O)=S + Nc1ccccc1 (aniline)
Broken: C-C in CC(C)CC(=S)c1ccc(N)cc1 101.8, O-H in O (water) 118.6
Formed: C-O in CC(C)CC(O)=S 104.4, C-H in Nc1ccccc1 (aniline) 113.6
ΔH = 220.4 - 218.0 = 2.4 kcal/mol